Heats of reaction (computed, gas phase, 298.15 K, ±3 kJ/mol):

reaction: type; ΔH (kJ/mol)
O=C(CCF)OCC(Br)CBr -> C=CCOC(=O)CCF + BrBr: reverse of the addition of bromine to the C=C bond; 122.3
C=CCOC(=O)CC + CF -> C=CCOC(=O)CCF + C: reverse of the exchange of groups with methane; -20.5